# Reaction enthalpies from bond strengths (calculated, gas phase, 298.15 K, bond dissociation enthalpies in kJ/mol, machine-learned potential, ±2 kJ/mol)

CN(C)c1nc(F)no1 + CCl → CN(C)C + Fc1noc(Cl)n1; broken N-C in CN(C)c1nc(F)no1 476, C-Cl in CCl 350; formed N-C in CN(C)C 330, C-Cl in Fc1noc(Cl)n1 417; ΔH 826 - 747 = 79 kJ/mol

CN(C)c1ncncn1 + [H][H] → CNC + c1ncncn1; broken N-C in CN(C)c1ncncn1 446, H-H in [H][H] 435; formed N-H in CNC 393, C-H in c1ncncn1 453; ΔH 881 - 846 = 35 kJ/mol

CN(C)c1ncns1 + Cl → Clc1ncns1 + CNC; broken C-N in CN(C)c1ncns1 433, Cl-H in Cl 431; formed C-Cl in Clc1ncns1 393, N-H in CNC 393; ΔH 864 - 786 = 78 kJ/mol